Bond strengths (calculated, isolated molecules, 298.15 K, some bonds left out, ±0.6 kcal/mol)

CC(C)CNS(=O)(=O)c1cccc(C=O)c1:

| bond | radicals formed | bond dissociation enthalpy (kcal/mol) |
| --- | --- | --- |
| C-C | [CH3] + C[CH]CNS(=O)(=O)c1cccc(C=O)c1 | 89.2 |
| C-C | C[CH]C + [CH2]NS(=O)(=O)c1cccc(C=O)c1 | 84.3 |
| C-N | [CH2]C(C)C + [NH]S(=O)(=O)c1cccc(C=O)c1 | 93.5 |
| N-S | CC(C)C[NH] + O=Cc1cccc([S](=O)=O)c1 | 75.0 |
| C-S | CC(C)CN[S](=O)=O + O=Cc1c[c]ccc1 | 84.0 |
| C-C | CC(C)CNS(=O)(=O)c1c[c]ccc1 + [CH]=O | 98.6 |
| C-H | [CH2]C(C)CNS(=O)(=O)c1cccc(C=O)c1 + [H] | 102.0 |
| C-H | C[C](C)CNS(=O)(=O)c1cccc(C=O)c1 + [H] | 97.3 |
| C-H | CC(C)[CH]NS(=O)(=O)c1cccc(C=O)c1 + [H] | 95.1 |
| N-H | CC(C)C[N]S(=O)(=O)c1cccc(C=O)c1 + [H] | 100.7 |
| C-H | CC(C)CNS(=O)(=O)c1[c]ccc(C=O)c1 + [H] | 114.4 |
| C-H | CC(C)CNS(=O)(=O)c1c[c]cc(C=O)c1 + [H] | 113.3 |
| C-H | CC(C)CNS(=O)(=O)c1cc[c]c(C=O)c1 + [H] | 114.6 |
| C-H | CC(C)CNS(=O)(=O)c1cccc([C]=O)c1 + [H] | 91.5 |
| C-H | CC(C)CNS(=O)(=O)c1[c]c(C=O)ccc1 + [H] | 114.9 |

CC(C)CNS(=O)(=O)c1cccc(Cl)c1:

| bond | radicals formed | bond dissociation enthalpy (kcal/mol) |
| --- | --- | --- |
| C-C | [CH3] + C[CH]CNS(=O)(=O)c1cccc(Cl)c1 | 89.0 |
| C-C | C[CH]C + [CH2]NS(=O)(=O)c1cccc(Cl)c1 | 84.2 |
| C-N | [CH2]C(C)C + [NH]S(=O)(=O)c1cccc(Cl)c1 | 90.7 |
| N-S | CC(C)C[NH] + O=[S](=O)c1cccc(Cl)c1 | 74.8 |
| C-S | CC(C)CN[S](=O)=O + Clc1c[c]ccc1 | 83.8 |
| C-Cl | CC(C)CNS(=O)(=O)c1c[c]ccc1 + [Cl] | 96.3 |
| C-H | [CH2]C(C)CNS(=O)(=O)c1cccc(Cl)c1 + [H] | 101.5 |
| C-H | C[C](C)CNS(=O)(=O)c1cccc(Cl)c1 + [H] | 97.7 |
| C-H | CC(C)[CH]NS(=O)(=O)c1cccc(Cl)c1 + [H] | 95.0 |
| N-H | CC(C)C[N]S(=O)(=O)c1cccc(Cl)c1 + [H] | 100.7 |
| C-H | CC(C)CNS(=O)(=O)c1[c]ccc(Cl)c1 + [H] | 115.0 |
| C-H | CC(C)CNS(=O)(=O)c1c[c]cc(Cl)c1 + [H] | 113.3 |
| C-H | CC(C)CNS(=O)(=O)c1cc[c]c(Cl)c1 + [H] | 114.8 |
| C-H | CC(C)CNS(=O)(=O)c1[c]c(Cl)ccc1 + [H] | 115.9 |

CC(C)CNS(=O)(=O)c1cccc(F)c1:

| bond | radicals formed | bond dissociation enthalpy (kcal/mol) |
| --- | --- | --- |
| C-C | [CH3] + C[CH]CNS(=O)(=O)c1cccc(F)c1 | 89.0 |
| C-C | C[CH]C + [CH2]NS(=O)(=O)c1cccc(F)c1 | 84.2 |
| C-N | [CH2]C(C)C + [NH]S(=O)(=O)c1cccc(F)c1 | 90.7 |
| N-S | CC(C)C[NH] + O=[S](=O)c1cccc(F)c1 | 74.8 |
| C-S | CC(C)CN[S](=O)=O + Fc1c[c]ccc1 | 83.8 |
| C-F | CC(C)CNS(=O)(=O)c1c[c]ccc1 + [F] | 126.0 |
| C-H | [CH2]C(C)CNS(=O)(=O)c1cccc(F)c1 + [H] | 101.4 |
| C-H | C[C](C)CNS(=O)(=O)c1cccc(F)c1 + [H] | 97.2 |
| C-H | CC(C)[CH]NS(=O)(=O)c1cccc(F)c1 + [H] | 94.4 |
| N-H | CC(C)C[N]S(=O)(=O)c1cccc(F)c1 + [H] | 100.6 |
| C-H | CC(C)CNS(=O)(=O)c1[c]ccc(F)c1 + [H] | 115.2 |
| C-H | CC(C)CNS(=O)(=O)c1c[c]cc(F)c1 + [H] | 113.4 |
| C-H | CC(C)CNS(=O)(=O)c1cc[c]c(F)c1 + [H] | 115.6 |
| C-H | CC(C)CNS(=O)(=O)c1[c]c(F)ccc1 + [H] | 116.7 |

CC(C)CNS(=O)(=O)c1cccc(S(C)(=O)=O)c1:

| bond | radicals formed | bond dissociation enthalpy (kcal/mol) |
| --- | --- | --- |
| C-C | [CH3] + C[CH]CNS(=O)(=O)c1cccc(S(C)(=O)=O)c1 | 89.2 |
| C-C | C[CH]C + [CH2]NS(=O)(=O)c1cccc(S(C)(=O)=O)c1 | 84.7 |
| C-N | [CH2]C(C)C + CS(=O)(=O)c1cccc(S([NH])(=O)=O)c1 | 91.7 |
| N-S | CC(C)C[NH] + CS(=O)(=O)c1cccc([S](=O)=O)c1 | 75.9 |
| C-S | CC(C)CN[S](=O)=O + CS(=O)(=O)c1c[c]ccc1 | 84.5 |
| C-S | CC(C)CNS(=O)(=O)c1c[c]ccc1 + C[S](=O)=O | 82.7 |
| C-S | CC(C)CNS(=O)(=O)c1cccc([S](=O)=O)c1 + [CH3] | 72.7 |
| C-H | [CH2]C(C)CNS(=O)(=O)c1cccc(S(C)(=O)=O)c1 + [H] | 101.8 |
| C-H | C[C](C)CNS(=O)(=O)c1cccc(S(C)(=O)=O)c1 + [H] | 97.3 |
| C-H | CC(C)[CH]NS(=O)(=O)c1cccc(S(C)(=O)=O)c1 + [H] | 95.2 |
| N-H | CC(C)C[N]S(=O)(=O)c1cccc(S(C)(=O)=O)c1 + [H] | 101.4 |
| C-H | CC(C)CNS(=O)(=O)c1[c]ccc(S(C)(=O)=O)c1 + [H] | 114.9 |
| C-H | CC(C)CNS(=O)(=O)c1c[c]cc(S(C)(=O)=O)c1 + [H] | 113.6 |
| C-H | CC(C)CNS(=O)(=O)c1cc[c]c(S(C)(=O)=O)c1 + [H] | 115.1 |
| C-H | [CH2]S(=O)(=O)c1cccc(S(=O)(=O)NCC(C)C)c1 + [H] | 104.5 |
| C-H | CC(C)CNS(=O)(=O)c1[c]c(S(C)(=O)=O)ccc1 + [H] | 115.1 |

CC(C)CNS(=O)(=O)c1cccc(S)c1:

| bond | radicals formed | bond dissociation enthalpy (kcal/mol) |
| --- | --- | --- |
| C-C | [CH3] + C[CH]CNS(=O)(=O)c1cccc(S)c1 | 89.2 |
| C-C | C[CH]C + [CH2]NS(=O)(=O)c1cccc(S)c1 | 84.3 |
| C-N | [CH2]C(C)C + [NH]S(=O)(=O)c1cccc(S)c1 | 93.1 |
| N-S | CC(C)C[NH] + O=[S](=O)c1cccc(S)c1 | 74.7 |
| C-S | CC(C)CN[S](=O)=O + Sc1c[c]ccc1 | 84.4 |
| C-S | CC(C)CNS(=O)(=O)c1c[c]ccc1 + [SH] | 87.9 |
| C-H | [CH2]C(C)CNS(=O)(=O)c1cccc(S)c1 + [H] | 102.0 |
| C-H | C[C](C)CNS(=O)(=O)c1cccc(S)c1 + [H] | 97.3 |
| C-H | CC(C)[CH]NS(=O)(=O)c1cccc(S)c1 + [H] | 95.1 |
| N-H | CC(C)C[N]S(=O)(=O)c1cccc(S)c1 + [H] | 102.4 |
| C-H | CC(C)CNS(=O)(=O)c1[c]ccc(S)c1 + [H] | 114.9 |
| C-H | CC(C)CNS(=O)(=O)c1c[c]cc(S)c1 + [H] | 113.1 |
| C-H | CC(C)CNS(=O)(=O)c1cc[c]c(S)c1 + [H] | 113.3 |
| S-H | CC(C)CNS(=O)(=O)c1cccc([S])c1 + [H] | 81.6 |
| C-H | CC(C)CNS(=O)(=O)c1[c]c(S)ccc1 + [H] | 114.3 |

CC(C)c1cccc(S(=O)(=O)NCC#N)c1:

| bond | radicals formed | bond dissociation enthalpy (kcal/mol) |
| --- | --- | --- |
| C-C | [CH3] + C[CH]c1cccc(S(=O)(=O)NCC#N)c1 | 77.2 |
| C-C | C[CH]C + N#CCNS(=O)(=O)c1c[c]ccc1 | 102.6 |
| C-S | CC(C)c1c[c]ccc1 + N#CCN[S](=O)=O | 87.7 |
| N-S | CC(C)c1cccc([S](=O)=O)c1 + N#CC[NH] | 74.3 |
| C-N | CC(C)c1cccc(S([NH])(=O)=O)c1 + [CH2]C#N | 81.4 |
| C-C | [CH2]NS(=O)(=O)c1cccc(C(C)C)c1 + [C]#N | 112.3 |
| C-H | [CH2]C(C)c1cccc(S(=O)(=O)NCC#N)c1 + [H] | 101.6 |
| C-H | C[C](C)c1cccc(S(=O)(=O)NCC#N)c1 + [H] | 87.0 |
| C-H | CC(C)c1[c]ccc(S(=O)(=O)NCC#N)c1 + [H] | 112.5 |
| C-H | CC(C)c1c[c]cc(S(=O)(=O)NCC#N)c1 + [H] | 113.0 |
| C-H | CC(C)c1cc[c]c(S(=O)(=O)NCC#N)c1 + [H] | 114.6 |
| N-H | CC(C)c1cccc(S(=O)(=O)[N]CC#N)c1 + [H] | 103.3 |
| C-H | CC(C)c1cccc(S(=O)(=O)N[CH]C#N)c1 + [H] | 87.2 |
| C-H | CC(C)c1[c]c(S(=O)(=O)NCC#N)ccc1 + [H] | 113.4 |

CC(C)c1cccc(S(=O)(=O)NCC(=O)O)c1:

| bond | radicals formed | bond dissociation enthalpy (kcal/mol) |
| --- | --- | --- |
| C-C | [CH3] + C[CH]c1cccc(S(=O)(=O)NCC(=O)O)c1 | 76.8 |
| C-C | C[CH]C + O=C(O)CNS(=O)(=O)c1c[c]ccc1 | 102.2 |
| C-S | CC(C)c1c[c]ccc1 + O=C(O)CN[S](=O)=O | 86.5 |
| N-S | CC(C)c1cccc([S](=O)=O)c1 + [NH]CC(=O)O | 74.3 |
| C-N | CC(C)c1cccc(S([NH])(=O)=O)c1 + [CH2]C(=O)O | 87.8 |
| C-C | [CH2]NS(=O)(=O)c1cccc(C(C)C)c1 + O=[C]O | 87.9 |
| C-O | CC(C)c1cccc(S(=O)(=O)NC[C]=O)c1 + [OH] | 110.0 |
| C-H | [CH2]C(C)c1cccc(S(=O)(=O)NCC(=O)O)c1 + [H] | 101.5 |
| C-H | C[C](C)c1cccc(S(=O)(=O)NCC(=O)O)c1 + [H] | 86.8 |
| C-H | CC(C)c1[c]ccc(S(=O)(=O)NCC(=O)O)c1 + [H] | 112.5 |
| C-H | CC(C)c1c[c]cc(S(=O)(=O)NCC(=O)O)c1 + [H] | 113.0 |
| C-H | CC(C)c1cc[c]c(S(=O)(=O)NCC(=O)O)c1 + [H] | 115.0 |
| N-H | CC(C)c1cccc(S(=O)(=O)[N]CC(=O)O)c1 + [H] | 105.6 |
| C-H | CC(C)c1cccc(S(=O)(=O)N[CH]C(=O)O)c1 + [H] | 85.6 |
| C-H | CC(C)c1[c]c(S(=O)(=O)NCC(=O)O)ccc1 + [H] | 113.3 |

CC(C)c1cccc(S(=O)(=O)NCC(F)(F)F)c1:

| bond | radicals formed | bond dissociation enthalpy (kcal/mol) |
| --- | --- | --- |
| C-C | [CH3] + C[CH]c1cccc(S(=O)(=O)NCC(F)(F)F)c1 | 76.7 |
| C-C | C[CH]C + O=S(=O)(NCC(F)(F)F)c1c[c]ccc1 | 101.9 |
| C-S | CC(C)c1c[c]ccc1 + O=[S](=O)NCC(F)(F)F | 85.6 |
| N-S | CC(C)c1cccc([S](=O)=O)c1 + [NH]CC(F)(F)F | 73.4 |
| C-N | CC(C)c1cccc(S([NH])(=O)=O)c1 + [CH2]C(F)(F)F | 91.5 |
| C-C | [CH2]NS(=O)(=O)c1cccc(C(C)C)c1 + F[C](F)F | 93.2 |
| C-F | CC(C)c1cccc(S(=O)(=O)NC[C](F)F)c1 + [F] | 127.5 |
| C-H | [CH2]C(C)c1cccc(S(=O)(=O)NCC(F)(F)F)c1 + [H] | 101.6 |
| C-H | C[C](C)c1cccc(S(=O)(=O)NCC(F)(F)F)c1 + [H] | 86.7 |
| C-H | CC(C)c1[c]ccc(S(=O)(=O)NCC(F)(F)F)c1 + [H] | 112.7 |
| C-H | CC(C)c1c[c]cc(S(=O)(=O)NCC(F)(F)F)c1 + [H] | 113.1 |
| C-H | CC(C)c1cc[c]c(S(=O)(=O)NCC(F)(F)F)c1 + [H] | 114.7 |
| N-H | CC(C)c1cccc(S(=O)(=O)[N]CC(F)(F)F)c1 + [H] | 104.3 |
| C-H | CC(C)c1cccc(S(=O)(=O)N[CH]C(F)(F)F)c1 + [H] | 95.2 |
| C-H | CC(C)c1[c]c(S(=O)(=O)NCC(F)(F)F)ccc1 + [H] | 113.2 |